**Bond dissociation enthalpies, computed (gas phase, 298.15 K, from a machine-learned potential, ±2 kJ/mol)**

CC(CCC1CC1)C(=O)N=[N+]=[N-]:

bond  radicals formed                         bond dissociation enthalpy (kJ/mol)
C-H   CC(CCC1[CH]C1)C(=O)N=[N+]=[N-] + [H]    455
C-H   CC(CC[C]1CC1)C(=O)N=[N+]=[N-] + [H]     444
C-H   [CH2]C(CCC1CC1)C(=O)N=[N+]=[N-] + [H]   427
C-H   CC([CH]CC1CC1)C(=O)N=[N+]=[N-] + [H]    415
C-C   [CH2]CC(C)C(=O)N=[N+]=[N-] + [CH]1CC1   413
C-H   CC(C[CH]C1CC1)C(=O)N=[N+]=[N-] + [H]    402
C-C   C[CH]CCC1CC1 + [N-]=[N+]=N[C]=O         373
C-H   C[C](CCC1CC1)C(=O)N=[N+]=[N-] + [H]     371
C-C   [CH2]C(C)C(=O)N=[N+]=[N-] + [CH2]C1CC1  365
C-C   [CH3] + [N-]=[N+]=NC(=O)[CH]CCC1CC1     342
C-C   C[CH]C(=O)N=[N+]=[N-] + [CH2]CC1CC1     339
C-N   CC([C]=O)CCC1CC1 + [N]=[N+]=[N-]        329

CN(C)C1CC([N+](=O)[O-])OC1=O:

bond  radicals formed                         bond dissociation enthalpy (kJ/mol)
C-H   CN(C)C1[CH]C([N+](=O)[O-])OC1=O + [H]   418
C-H   CN(C)C1C[C]([N+](=O)[O-])OC1=O + [H]    401
C-H   [CH2]N(C)C1CC([N+](=O)[O-])OC1=O + [H]  392
C-H   CN(C)[C]1CC([N+](=O)[O-])OC1=O + [H]    333
C-N   [CH3] + C[N]C1CC([N+](=O)[O-])OC1=O     326
C-N   C[N]C + O=C1[CH]CC([N+](=O)[O-])O1      310
C-N   CN(C)C1C[CH]OC1=O + O=[N+][O-]          247